Electron affinities of radicals (calculated, isolated molecules, 298.15 K, ±3 kJ/mol):

{"radical": "[CH2]C(=O)NCC(C)(C)C1CCCCC(CCO)C1", "anion": "[CH2-]C(=O)NCC(C)(C)C1CCCCC(CCO)C1", "electron_affinity_kj_per_mol": 135}
{"radical": "COc1ccc(-c2ccc(C[O])s2)cc1", "anion": "COc1ccc(-c2ccc(C[O-])s2)cc1", "electron_affinity_kj_per_mol": 223}
{"radical": "CC(=O)NCC(C)(C)C1CCCCC(CC[O])C1", "anion": "CC(=O)NCC(C)(C)C1CCCCC(CC[O-])C1", "electron_affinity_kj_per_mol": 261}
{"radical": "CC(=O)[N]CC(C)(C)C1CCCCC(CCO)C1", "anion": "CC(=O)[N-]CC(C)(C)C1CCCCC(CCO)C1", "electron_affinity_kj_per_mol": 310}